Calculated electron affinities of radicals (gas phase, 298.15 K, from a machine-learned potential, ±2 kJ/mol)

| radical | anion | electron affinity (kJ/mol) |
| --- | --- | --- |
| COC(CC(C)(C)C)=NC[CH]C#N | COC(CC(C)(C)C)=NC[CH-]C#N | 169.0 |
| [CH2]C(=O)CCC(=O)Cl | [CH2-]C(=O)CCC(=O)Cl | 218.9 |
| CC(=O)[CH]CC(=O)Cl | CC(=O)[CH-]CC(=O)Cl | 224.5 |
| CC(=O)C[CH]C(=O)Cl | CC(=O)C[CH-]C(=O)Cl | 271.8 |
| [C]#CCCc1ccccc1 | [C-]#CCCc1ccccc1 | 290.1 |
| [CH2]C(=O)CC(C)CS(C)(=O)=O | [CH2-]C(=O)CC(C)CS(C)(=O)=O | 242.0 |
| CC(=O)[CH]C(C)CS(C)(=O)=O | CC(=O)[CH-]C(C)CS(C)(=O)=O | 236.1 |
| CC(=O)CC(C)[CH]S(C)(=O)=O | CC(=O)CC(C)[CH-]S(C)(=O)=O | 206.5 |
| [CH2]S(=O)(=O)CC(C)CC(C)=O | [CH2-]S(=O)(=O)CC(C)CC(C)=O | 226.1 |
| [CH2]C(=O)CC(=O)Nc1cccc(C#N)c1 | [CH2-]C(=O)CC(=O)Nc1cccc(C#N)c1 | 294.4 |
| CC(=O)[CH]C(=O)Nc1cccc(C#N)c1 | CC(=O)[CH-]C(=O)Nc1cccc(C#N)c1 | 329.8 |
| CC(=O)CC(=O)[N]c1cccc(C#N)c1 | CC(=O)CC(=O)[N-]c1cccc(C#N)c1 | 346.7 |
| [CH2]C(=O)C=CCCN | [CH2-]C(=O)C=CCCN | 212.2 |
| CC(=O)C=CCC[NH] | CC(=O)C=CCC[NH-] | 117.9 |
| [NH]C(=O)c1cocc1CO | [NH-]C(=O)c1cocc1CO | 333.7 |
| [CH2]C(=O)N1CCCC1 | [CH2-]C(=O)N1CCCC1 | 143.0 |
| CN(C)N1CCN(C([O])=O)CC1 | CN(C)N1CCN(C(=O)[O-])CC1 | 326.8 |